## Computed enthalpies of isomers (isolated molecules, 298.15 K, machine-learned potential, ±3 kJ/mol)

### C10H12N2

isomer: ΔH relative to the lowest isomer listed (kJ/mol)
CCc1c[nH]c2cc(N)ccc12: 0
Cc1cc(C#N)nc(C(C)C)c1: 34
CC(C)(C)c1ccc(C#N)cn1: 39
C=CC/N=C/c1ccc(N)cc1: 123
C=CCc1ccnc(C2CC2)n1: 163

### C11H11NO2

CC(=O)c1cc2ccc(CN)cc2o1: 0
C=CC(O)(O)Cc1ccc(C#N)cc1: 27
C#CCOC(=O)c1cccc(CN)c1: 139

### C12H12O5

O=C(O)C[C@H]1COC(=O)[C@H]1Oc1ccccc1: 0
COc1ccc([C@H]2C(=O)OC[C@@H]2C(=O)O)cc1: 0
O=C(O)C[C@H](O)/C=C/C(=O)Oc1ccccc1: 17
CC(=O)O[C@H]1C(=O)OC[C@@H]1Oc1ccccc1: 35
C=C[C@H](OC(=O)CC(=O)O)Oc1ccccc1: 50
C=C[C@H](OC(=O)COc1ccccc1)C(=O)O: 79

### C11H10O3

O=C[C@H](/C=C\C(=O)O)c1ccccc1: 0
O=C[C@H](/C=C/c1ccccc1)C(=O)O: 3
O=C(O)/C=C/C=C/C=C/c1ccco1: 87
O=CC(C=O)/C=C\Oc1ccccc1: 133
C(=C/c1ccco1)/OCc1ccco1: 196
C#CCCC(=O)C(=O)Cc1ccco1: 241